**Bond dissociation enthalpy by substituent, calculated (gas phase, 298.15 K, machine-learned potential, ±0.02 eV)**

| substituent | molecule | product | bond dissociation enthalpy (eV) |
| --- | --- | --- | --- |
| tert-butyl | CC(C)(C)CCCCCF | [CH2]CCCC(C)(C)C + [CH2]F | 3.954 |
| carbamoyl | NC(=O)CCCCCF | [CH2]CCCC(N)=O + [CH2]F | 3.978 |
| hydroxy | OCCCCCF | [CH2]CCCO + [CH2]F | 3.983 |
| phenyl | FCCCCCc1ccccc1 | [CH2]F + [CH2]CCCc1ccccc1 | 3.984 |
| nitro | O=[N+]([O-])CCCCCF | [CH2]CCC[N+](=O)[O-] + [CH2]F | 3.985 |

| substituent | molecule | product | bond dissociation enthalpy (eV) |
| --- | --- | --- | --- |
| bromo | CP(C)CCCBr | CP(C)[CH]CCBr + [H] | 4.126 |
| chloro | CP(C)CCCCl | CP(C)[CH]CCCl + [H] | 4.129 |
| amino | CP(C)CCCN | CP(C)[CH]CCN + [H] | 4.130 |
| fluoromethyl | CP(C)CCCCF | CP(C)[CH]CCCF + [H] | 4.141 |
| vinyl | C=CCCCP(C)C | C=CCC[CH]P(C)C + [H] | 4.143 |

| substituent | molecule | product | bond dissociation enthalpy (eV) |
| --- | --- | --- | --- |
| formyl | N#CCNC(=O)C(N)C=O | N#CCN[C]=O + N[CH]C=O | 2.931 |
| methoxycarbonyl | COC(=O)C(N)C(=O)NCC#N | COC(=O)[CH]N + N#CCN[C]=O | 3.070 |
| ethynyl | C#CC(N)C(=O)NCC#N | C#C[CH]N + N#CCN[C]=O | 3.072 |
| amino | N#CCNC(=O)C(N)N | N#CCN[C]=O + N[CH]N | 3.697 |
| hydroxy | N#CCNC(=O)C(N)O | N#CCN[C]=O + N[CH]O | 3.848 |